# Enthalpies of homolysis (calculated, isolated molecules, 298.15 K, ±0.6 kcal/mol)

## Cc1ccc(C2NC(=O)C2C2CCC2)cc1

bond	radicals formed	enthalpy of homolysis (kcal/mol)
C-C	methyl radical, [CH3] + O=C1NC(c2cc[c]cc2)C1C1CCC1	103.6
C-C	Cc1cc[c]cc1 + O=C1N[CH]C1C1CCC1	103.7
C-C	Cc1ccc(C2[CH]C(=O)N2)cc1 + [CH]1CCC1	92.9
C-H	[CH2]c1ccc(C2NC(=O)C2C2CCC2)cc1 + hydrogen atom, [H]	89.4
C-H	Cc1[c]cc(C2NC(=O)C2C2CCC2)cc1 + hydrogen atom, [H]	112.4
C-H	Cc1c[c]c(C2NC(=O)C2C2CCC2)cc1 + hydrogen atom, [H]	112.8
C-H	Cc1ccc([C]2NC(=O)C2C2CCC2)cc1 + hydrogen atom, [H]	87.1
N-H	Cc1ccc(C2[N]C(=O)C2C2CCC2)cc1 + hydrogen atom, [H]	108.9
C-H	Cc1ccc(C2NC(=O)[C]2C2CCC2)cc1 + hydrogen atom, [H]	96.4
C-H	Cc1ccc(C2NC(=O)C2[C]2CCC2)cc1 + hydrogen atom, [H]	97.8
C-H	Cc1ccc(C2NC(=O)C2C2[CH]CC2)cc1 + hydrogen atom, [H]	100.4
C-H	Cc1ccc(C2NC(=O)C2C2C[CH]C2)cc1 + hydrogen atom, [H]	100.3

## Cc1ccc(C2NC(=O)C2OC(F)(F)F)cc1

bond	radicals formed	enthalpy of homolysis (kcal/mol)
C-C	methyl radical, [CH3] + O=C1NC(c2cc[c]cc2)C1OC(F)(F)F	103.9
C-C	Cc1cc[c]cc1 + O=C1N[CH]C1OC(F)(F)F	104.3
C-O	Cc1ccc(C2[CH]C(=O)N2)cc1 + [O]C(F)(F)F	96.5
C-O	Cc1ccc(C2NC(=O)C2[O])cc1 + F[C](F)F	97.8
C-F	Cc1ccc(C2NC(=O)C2O[C](F)F)cc1 + fluorine atom, [F]	128.1
C-H	[CH2]c1ccc(C2NC(=O)C2OC(F)(F)F)cc1 + hydrogen atom, [H]	90.6
C-H	Cc1[c]cc(C2NC(=O)C2OC(F)(F)F)cc1 + hydrogen atom, [H]	112.8
C-H	Cc1c[c]c(C2NC(=O)C2OC(F)(F)F)cc1 + hydrogen atom, [H]	113.2
C-H	Cc1ccc([C]2NC(=O)C2OC(F)(F)F)cc1 + hydrogen atom, [H]	88.2
N-H	Cc1ccc(C2[N]C(=O)C2OC(F)(F)F)cc1 + hydrogen atom, [H]	109.9
C-H	Cc1ccc(C2NC(=O)[C]2OC(F)(F)F)cc1 + hydrogen atom, [H]	98.9

## Cc1ccc(C2NC(=O)C2[Si](C)(C)C)cc1

bond	radicals formed	enthalpy of homolysis (kcal/mol)
C-C	methyl radical, [CH3] + C[Si](C)(C)C1C(=O)NC1c1cc[c]cc1	103.6
C-C	Cc1cc[c]cc1 + C[Si](C)(C)C1[CH]NC1=O	102.9
C-Si	Cc1ccc(C2[CH]C(=O)N2)cc1 + C[Si](C)C	94.3
C-Si	Cc1ccc(C2NC(=O)C2[Si](C)C)cc1 + methyl radical, [CH3]	92.9
C-H	[CH2]c1ccc(C2NC(=O)C2[Si](C)(C)C)cc1 + hydrogen atom, [H]	89.3
C-H	Cc1[c]cc(C2NC(=O)C2[Si](C)(C)C)cc1 + hydrogen atom, [H]	112.4
C-H	Cc1c[c]c(C2NC(=O)C2[Si](C)(C)C)cc1 + hydrogen atom, [H]	112.6
C-H	Cc1ccc([C]2NC(=O)C2[Si](C)(C)C)cc1 + hydrogen atom, [H]	85.0
N-H	Cc1ccc(C2[N]C(=O)C2[Si](C)(C)C)cc1 + hydrogen atom, [H]	107.3
C-H	Cc1ccc(C2NC(=O)[C]2[Si](C)(C)C)cc1 + hydrogen atom, [H]	96.7
C-H	[CH2][Si](C)(C)C1C(=O)NC1c1ccc(C)cc1 + hydrogen atom, [H]	101.2

## N#CC1C(=O)NC1c1ccc(N)cc1

bond	radicals formed	enthalpy of homolysis (kcal/mol)
C-C	[C]#N + Nc1ccc(C2[CH]C(=O)N2)cc1	118.6
C-C	N#CC1[CH]NC1=O + Nc1cc[c]cc1	105.4
C-N	N#CC1C(=O)NC1c1cc[c]cc1 + amino radical, [NH2]	105.3
C-H	N#C[C]1C(=O)NC1c1ccc(N)cc1 + hydrogen atom, [H]	93.8
N-H	N#CC1C(=O)[N]C1c1ccc(N)cc1 + hydrogen atom, [H]	110.3
C-H	N#CC1[C](c2ccc(N)cc2)NC1=O + hydrogen atom, [H]	87.9
C-H	N#CC1C(=O)NC1c1[c]cc(N)cc1 + hydrogen atom, [H]	113.0
C-H	N#CC1C(=O)NC1c1c[c]c(N)cc1 + hydrogen atom, [H]	113.5
N-H	N#CC1C(=O)NC1c1ccc([NH])cc1 + hydrogen atom, [H]	92.1

## N#Cc1ccc(C2CC(=O)N2)cc1

bond	radicals formed	enthalpy of homolysis (kcal/mol)
C-C	[C]#N + O=C1CC(c2cc[c]cc2)N1	133.6
C-C	N#Cc1cc[c]cc1 + O=C1C[CH]N1	102.5
C-H	N#Cc1[c]cc(C2CC(=O)N2)cc1 + hydrogen atom, [H]	114.5
C-H	N#Cc1c[c]c(C2CC(=O)N2)cc1 + hydrogen atom, [H]	113.5
C-H	N#Cc1ccc([C]2CC(=O)N2)cc1 + hydrogen atom, [H]	84.1
C-H	N#Cc1ccc(C2[CH]C(=O)N2)cc1 + hydrogen atom, [H]	101.3
N-H	N#Cc1ccc(C2CC(=O)[N]2)cc1 + hydrogen atom, [H]	109.6

## N#Cc1ccc(C2NC(=O)C2CO)cc1

bond	radicals formed	enthalpy of homolysis (kcal/mol)
C-C	[C]#N + O=C1NC(c2cc[c]cc2)C1CO	133.7
C-C	N#Cc1cc[c]cc1 + O=C1N[CH]C1CO	103.7
C-C	N#Cc1ccc(C2[CH]C(=O)N2)cc1 + [CH2]O	89.9
C-O	[CH2]C1C(=O)NC1c1ccc(C#N)cc1 + hydroxyl radical, [OH]	95.2
C-H	N#Cc1[c]cc(C2NC(=O)C2CO)cc1 + hydrogen atom, [H]	114.5
C-H	N#Cc1c[c]c(C2NC(=O)C2CO)cc1 + hydrogen atom, [H]	114.1
C-H	N#Cc1ccc([C]2NC(=O)C2CO)cc1 + hydrogen atom, [H]	85.9
N-H	N#Cc1ccc(C2[N]C(=O)C2CO)cc1 + hydrogen atom, [H]	108.9
C-H	N#Cc1ccc(C2NC(=O)[C]2CO)cc1 + hydrogen atom, [H]	100.4
C-H	N#Cc1ccc(C2NC(=O)C2[CH]O)cc1 + hydrogen atom, [H]	95.3
O-H	N#Cc1ccc(C2NC(=O)C2C[O])cc1 + hydrogen atom, [H]	107.0

## NC(=O)C1C(=O)NC1Cl

bond	radicals formed	enthalpy of homolysis (kcal/mol)
C-N	amino radical, [NH2] + O=[C]C1C(=O)NC1Cl	103.2
C-C	N[C]=O + O=C1[CH]C(Cl)N1	89.4
C-Cl	NC(=O)C1[CH]NC1=O + chlorine atom, [Cl]	84.7
N-H	[NH]C(=O)C1C(=O)NC1Cl + hydrogen atom, [H]	115.4
C-H	NC(=O)[C]1C(=O)NC1Cl + hydrogen atom, [H]	97.7
N-H	NC(=O)C1C(=O)[N]C1Cl + hydrogen atom, [H]	112.2
C-H	NC(=O)C1[C](Cl)NC1=O + hydrogen atom, [H]	99.5

## NC(=O)C1CC(=O)N1

bond	radicals formed	enthalpy of homolysis (kcal/mol)
C-N	amino radical, [NH2] + O=[C]C1CC(=O)N1	101.0
C-C	N[C]=O + O=C1C[CH]N1	86.1
N-H	[NH]C(=O)C1CC(=O)N1 + hydrogen atom, [H]	114.1
C-H	NC(=O)[C]1CC(=O)N1 + hydrogen atom, [H]	90.7
C-H	NC(=O)C1[CH]C(=O)N1 + hydrogen atom, [H]	100.5
N-H	NC(=O)C1CC(=O)[N]1 + hydrogen atom, [H]	107.6